Dissociation curves of [SiH3]/C=C/CBr and methylamine, CN, Si···N, computed (gas phase, molecules kept rigid in the shapes that they have in contact, zero with the same shapes far apart, ±0.1 kcal/mol)

distance (Å)  energy (kcal/mol)
2.87          -3.4
3.07          -4.7
3.27          -5.0
3.47          -4.8
3.67          -4.4
3.97          -3.6
4.27          -2.9
4.77          -1.9
5.27          -1.2
6.27          -0.4
7.27          -0.1
9.27          0.0